## Conformers (computed, gas phase, atoms numbered as in the SMILES, hydrogens last, from a machine-learned potential, ±0.4 kJ/mol)

### N#Cc1n[nH]c(C(N)=O)c1Cl

conformer,shape,energy above the lowest (kJ/mol)
1,N5-C6-C7-N8 -180°; C6-C7-N8-H13 -1°,0.0
2,N5-C6-C7-N8 -25°; C6-C7-N8-H13 -175°,30.8

### C[Si](C)(C)N1CCC[C@@H]2CN[C@@H](CC3CC3)S[C@H]2C1

conformer,shape,energy above the lowest (kJ/mol)
1,C1-Si2-N5-C6 -173°; N11-C12-C13-C14 -66°; C12-C13-C14-C15 -82°; C8 on C9 equatorial; C13 on C12 equatorial; C19 on C18 equatorial,0.0
2,C1-Si2-N5-C6 -173°; N11-C12-C13-C14 -171°; C12-C13-C14-C15 151°; C8 on C9 equatorial; C13 on C12 equatorial; C19 on C18 equatorial,0.2
3,C1-Si2-N5-C6 32°; N11-C12-C13-C14 -177°; C12-C13-C14-C15 -93°; C8 on C9 equatorial; C13 on C12 equatorial; C19 on C18 equatorial,2.3
4,C1-Si2-N5-C6 33°; N11-C12-C13-C14 62°; C12-C13-C14-C15 159°; C8 on C9 equatorial; C13 on C12 equatorial; C19 on C18 equatorial,4.3
5,C1-Si2-N5-C6 -68°; N11-C12-C13-C14 -172°; C12-C13-C14-C15 150°; C8 on C9 equatorial; C13 on C12 equatorial; C19 on C18 equatorial,13.4

### C[Si](C)(C)N1CCC[C@@H]2CN[C@H](CC3CC3)S[C@@H]2C1

conformer,shape,energy above the lowest (kJ/mol)
1,C1-Si2-N5-C6 178°; N11-C12-C13-C14 -59°; C12-C13-C14-C15 87°,0.0
2,C1-Si2-N5-C6 -171°; N11-C12-C13-C14 169°; C12-C13-C14-C15 -150°; C8 on C9 equatorial; C13 on C12 axial; C19 on C18 axial,0.5
3,C1-Si2-N5-C6 47°; N11-C12-C13-C14 178°; C12-C13-C14-C15 -78°; C8 on C9 equatorial; C13 on C12 axial; C19 on C18 axial,5.1
4,C1-Si2-N5-C6 89°; N11-C12-C13-C14 -60°; C12-C13-C14-C15 87°,7.2
5,C1-Si2-N5-C6 90°; N11-C12-C13-C14 68°; C12-C13-C14-C15 85°,9.9

### C[Si](C)(C)N1CCC[C@@H]2CN[C@H](CC3CC3)S[C@H]2C1

conformer,shape,energy above the lowest (kJ/mol)
1,C1-Si2-N5-C6 -172°; N11-C12-C13-C14 68°; C12-C13-C14-C15 83°,0.0
2,C1-Si2-N5-C6 68°; N11-C12-C13-C14 178°; C12-C13-C14-C15 -150°,0.4
3,C1-Si2-N5-C6 23°; N11-C12-C13-C14 -64°; C12-C13-C14-C15 158°,6.3
4,C1-Si2-N5-C6 152°; N11-C12-C13-C14 -49°; C12-C13-C14-C15 -159°,6.3
5,C1-Si2-N5-C6 151°; N11-C12-C13-C14 -47°; C12-C13-C14-C15 -156°,6.3

### OCCc1n[nH]cc1C(F)(F)F

conformer,shape,energy above the lowest (kJ/mol)
1,H13-O1-C2-C3 -64°; O1-C2-C3-C4 66°; C2-C3-C4-N5 -14°; C7-C8-C9-F10 117°; hydrogen bond O1-H···N5 2.13 Å,0.0
2,H13-O1-C2-C3 -179°; O1-C2-C3-C4 -180°; C2-C3-C4-N5 87°; C7-C8-C9-F10 -124°,10.2
3,H13-O1-C2-C3 68°; O1-C2-C3-C4 178°; C2-C3-C4-N5 86°; C7-C8-C9-F10 117°,10.3
4,H13-O1-C2-C3 179°; O1-C2-C3-C4 -180°; C2-C3-C4-N5 0°; C7-C8-C9-F10 1°,11.4
5,H13-O1-C2-C3 -173°; O1-C2-C3-C4 61°; C2-C3-C4-N5 -116°; C7-C8-C9-F10 -20°,13.0

### CC(C)(C)C(=O)CCC(=O)S

conformer,shape,energy above the lowest (kJ/mol)
1,C1-C2-C5-O6 -103°; C2-C5-C7-C8 -161°; C5-C7-C8-C9 66°; C7-C8-C9-O10 14°; C8-C9-S11-H25 -176°,0.0
2,C1-C2-C5-O6 -20°; C2-C5-C7-C8 175°; C5-C7-C8-C9 69°; C7-C8-C9-O10 25°; C8-C9-S11-H25 -175°,2.7
3,C1-C2-C5-O6 103°; C2-C5-C7-C8 170°; C5-C7-C8-C9 -180°; C7-C8-C9-O10 2°; C8-C9-S11-H25 -179°,5.7